## Bond dissociation enthalpy by substituent (calculated, isolated molecules, 298.15 K, machine-learned potential, ±0.5 kcal/mol)

| substituent | molecule | product | bond dissociation enthalpy (kcal/mol) |
| --- | --- | --- | --- |
| dimethylamino | CN(C)CCCCCC=O | [CH2]N(C)C + [CH2]CCCC=O | 80.6 |
| formyl | O=CCCCCCC=O | [CH2]C=O + [CH2]CCCC=O | 83.1 |
| carboxy | O=CCCCCCC(=O)O | [CH2]CCCC=O + [CH2]C(=O)O | 85.8 |
| hydroxy | O=CCCCCCO | [CH2]CCCC=O + [CH2]O | 86.5 |
| chloro | O=CCCCCCCl | [CH2]CCCC=O + [CH2]Cl | 89.0 |
| hydroxymethyl | O=CCCCCCCO | [CH2]CCCC=O + [CH2]CO | 90.0 |
| fluoro | O=CCCCCCF | [CH2]CCCC=O + [CH2]F | 92.1 |
| trifluoromethyl | O=CCCCCCC(F)(F)F | [CH2]CCCC=O + [CH2]C(F)(F)F | 93.3 |

| substituent | molecule | product | bond dissociation enthalpy (kcal/mol) |
| --- | --- | --- | --- |
| mercapto | OCC(S)CS | [O]CC(S)CS + [H] | 105.4 |
| trifluoromethyl | OCC(S)CC(F)(F)F | [O]CC(S)CC(F)(F)F + [H] | 105.4 |
| 4-methoxyphenyl | COc1ccc(CC(S)CO)cc1 | COc1ccc(CC(S)C[O])cc1 + [H] | 105.5 |
| isopropyl | CC(C)CC(S)CO | CC(C)CC(S)C[O] + [H] | 105.9 |
| H | CC(S)CO | CC(S)C[O] + [H] | 106.6 |
| hydroxy | OCC(S)CO | [O]CC(S)CO + [H] | 106.8 |

| substituent | molecule | product | bond dissociation enthalpy (kcal/mol) |
| --- | --- | --- | --- |
| H | C=C(C)CC=O | C=C(C)[CH]C=O + [H] | 81.7 |
| ethynyl | C#CC(=O)CC(=C)C | C#CC(=O)[CH]C(=C)C + [H] | 81.8 |
| vinyl | C=CC(=O)CC(=C)C | C=CC(=O)[CH]C(=C)C + [H] | 82.2 |
| bromo | C=C(C)CC(=O)Br | C=C(C)[CH]C(=O)Br + [H] | 82.7 |
| cyclobutyl | C=C(C)CC(=O)C1CCC1 | C=C(C)[CH]C(=O)C1CCC1 + [H] | 83.0 |
| methoxy | C=C(C)CC(=O)OC | C=C(C)[CH]C(=O)OC + [H] | 83.4 |
| cyclopropyl | C=C(C)CC(=O)C1CC1 | C=C(C)[CH]C(=O)C1CC1 + [H] | 84.0 |
| amino | C=C(C)CC(N)=O | C=C(C)[CH]C(N)=O + [H] | 88.1 |